# Acidities (computed, gas phase, 298.15 K, from a machine-learned potential, ±0.5 kcal/mol)

## OCc1cc(CO)on1

| ion formed | atom | deprotonation enthalpy (kcal/mol) |
| --- | --- | --- |
| [O-]Cc1cc(CO)no1 | O | 359.0 |
| [O-]Cc1cc(CO)on1 | O | 364.0 |

## O=C(O)CC1CSCS1

| ion formed | atom | deprotonation enthalpy (kcal/mol) |
| --- | --- | --- |
| O=C([O-])CC1CSCS1 | O | 336.6 |
| O=C(O)[CH-]C1CSCS1 | C | 355.7 |